## Computed geometry (gas phase, Å, at the energy minimum)

### O=[N+]([O-])c1ccc(C/C(=N\O)c2cccs2)cc1, C12H10N2O3S

28
O=[N+]([O-])c1ccc(C/C(=N\O)c2cccs2)cc1
H 0.32 3.96 1.96
H -1.71 -1.38 0.79
O 3.52 -0.65 -3.67
C -2.41 -0.58 0.62
H -0.18 -0.49 2.27
H -4.14 -1.73 -0.15
N -0.81 2.58 1.45
H 0.92 0.88 2.41
C 1.00 -0.13 0.53
H -5.40 0.56 -0.41
O 3.40 -2.69 -2.92
S -3.45 1.76 0.44
C 0.24 0.36 1.74
H 1.21 1.83 -0.33
N 3.17 -1.49 -2.84
C 2.42 -1.02 -1.67
H 2.25 -2.98 -0.86
C -3.72 -0.77 0.10
C 2.01 -1.94 -0.73
C 1.43 0.77 -0.45
O 0.44 3.01 1.91
H 0.97 -2.19 1.12
H 2.48 1.02 -2.32
C -0.87 1.30 1.37
C 1.30 -1.48 0.37
C 2.14 0.34 -1.55
C -4.40 0.41 -0.04
C -2.12 0.75 0.86

Rotational constants (GHz): 0.674, 0.195, 0.174

### c1cnc2cc(CCN3CC[C@H]4C[C@H]4C3)ccc2c1, C17H20N2

39
c1cnc2cc(CCN3CC[C@H]4C[C@H]4C3)ccc2c1
H 3.49 -2.10 -0.38
H -0.85 -0.52 -1.56
H -1.98 2.53 1.24
H 1.17 3.52 -3.18
C 0.26 -3.47 -0.45
H 0.15 -2.95 -1.40
C -0.71 -2.88 0.56
H -0.79 -0.09 2.36
H 0.40 1.14 -2.88
C 0.91 -1.83 1.94
H -1.85 -1.50 2.42
H -0.10 6.36 -0.23
C -2.22 -0.15 0.76
C -1.50 0.89 -0.06
C 1.70 -3.37 0.02
C -0.75 3.17 -0.39
N -0.23 -1.60 1.06
C 0.63 5.07 -1.80
H -0.85 -3.59 1.41
N -0.75 4.46 0.08
H 1.88 -1.24 -0.54
H 0.00 -4.51 -0.62
C 2.44 -2.07 -0.13
H 0.60 -2.43 2.82
H -1.68 -2.74 0.10
C -0.09 5.35 -0.62
H -3.01 0.32 1.34
H -2.69 -0.88 0.11
C -0.82 0.51 -1.24
C -0.12 1.43 -1.98
C -1.47 2.20 0.35
H 1.26 -0.86 2.31
C 2.03 -2.54 1.23
H 2.30 -4.27 -0.12
C -1.27 -0.85 1.74
C 0.63 3.78 -2.28
C -0.07 2.79 -1.57
H 1.15 5.86 -2.32
H 2.81 -2.91 1.88

Rotational constants (GHz): 0.802, 0.203, 0.185

### O=C(O)[C@H](O)/C=C/C(=O)[N+](=O)[O-], C5H5NO6

17
O=C(O)[C@H](O)/C=C/C(=O)[N+](=O)[O-]
C 0.11 0.15 -1.59
O 0.27 1.41 2.58
C 0.64 -0.18 0.82
C 0.64 0.35 2.18
O 0.70 -1.10 -1.79
H 0.62 0.91 -2.18
C -1.33 0.12 -2.09
O -1.93 1.30 -1.97
H -0.25 1.57 0.07
H 0.02 -1.67 -2.17
H 1.04 -1.17 0.64
H -2.84 1.20 -2.31
C 0.14 0.58 -0.15
O 1.47 -1.77 2.87
O -1.84 -0.87 -2.53
O 1.33 -0.20 4.37
N 1.21 -0.64 3.25

Rotational constants (GHz): 2.113, 0.406, 0.364

### O=C(O)[C@H](O)/C=C\C(=O)[N+](=O)[O-], C5H5NO6

17
O=C(O)[C@H](O)/C=C\C(=O)[N+](=O)[O-]
O -1.21 -2.98 0.90
H -2.46 -1.56 1.56
O 1.79 0.40 0.28
C -0.16 0.83 -1.06
O 0.82 -2.23 0.41
H -0.22 -0.09 1.55
O 3.00 2.52 -0.66
N 1.87 2.34 -1.04
O 1.21 3.05 -1.78
H -2.04 -0.06 -0.87
O -2.19 -0.63 1.54
C -1.06 0.06 -0.42
C 1.17 1.06 -0.51
C -0.94 -0.62 0.92
C -0.45 -2.06 0.74
H 1.28 -1.37 0.40
H -0.41 1.33 -1.97

Rotational constants (GHz): 2.169, 0.486, 0.431